# Calculated bond strengths (isolated molecules, 298.15 K, some bonds left out, machine-learned potential, ±0.5 kcal/mol)

## Cc1ccc(CC=N)cc1

bond: radicals formed; bond dissociation enthalpy (kcal/mol)
C-H: Cc1[c]cc(CC=N)cc1 + hydrogen atom ([H]); 112.6
C-H: Cc1c[c]c(CC=N)cc1 + hydrogen atom ([H]); 112.6
C-C: methyl radical ([CH3]) + N=CCc1cc[c]cc1; 103.5
C-H: Cc1ccc(C[C]=N)cc1 + hydrogen atom ([H]); 96.6
C-C: Cc1cc[c]cc1 + [CH2]C=N; 92.8
N-H: Cc1ccc(CC=[N])cc1 + hydrogen atom ([H]); 90.0
C-H: [CH2]c1ccc(CC=N)cc1 + hydrogen atom ([H]); 89.6
C-H: Cc1ccc([CH]C=N)cc1 + hydrogen atom ([H]); 81.2
C-C: [CH2]c1ccc(C)cc1 + [CH]=N; 76.9

## CN(C)CC=NCC1CC1

C-H: CN(C)CC=NCC1[CH]C1 + hydrogen atom ([H]); 108.8
C-H: CN(C)CC=NC[C]1CC1 + hydrogen atom ([H]); 107.6
C-H: CN(C)C[C]=NCC1CC1 + hydrogen atom ([H]); 97.3
C-H: [CH2]N(C)CC=NCC1CC1 + hydrogen atom ([H]); 96.9
C-C: [CH2]N=CCN(C)C + [CH]1CC1; 87.4
C-H: CN(C)CC=N[CH]C1CC1 + hydrogen atom ([H]); 83.6
C-C: [CH2]N(C)C + [CH]=NCC1CC1; 81.7
C-H: CN(C)[CH]C=NCC1CC1 + hydrogen atom ([H]); 80.1
C-N: methyl radical ([CH3]) + C[N]CC=NCC1CC1; 79.1
C-N: CN(C)CC=[N] + [CH2]C1CC1; 72.4
C-N: C[N]C + [CH2]C=NCC1CC1; 68.5

## CCc1cnccc1N

C-H: CCc1cnc[c]c1N + hydrogen atom ([H]); 113.4
C-H: CCc1cn[c]cc1N + hydrogen atom ([H]); 107.4
C-H: CCc1[c]nccc1N + hydrogen atom ([H]); 106.7
C-N: CCc1[c]ccnc1 + amino radical ([NH2]); 105.7
C-C: ethyl radical ([CH2]C) + Nc1[c]cncc1; 103.3
C-H: [CH2]Cc1cnccc1N + hydrogen atom ([H]); 100.5
N-H: CCc1cnccc1[NH] + hydrogen atom ([H]); 94.4
C-H: C[CH]c1cnccc1N + hydrogen atom ([H]); 88.0
C-C: methyl radical ([CH3]) + [CH2]c1cnccc1N; 77.5

## Cc1ccc(CC(=N)c2ccc(C#N)cc2)cc1

C-C: Cc1ccc(CC(=N)c2cc[c]cc2)cc1 + [C]#N; 133.8
C-H: Cc1ccc(CC(=N)c2c[c]c(C#N)cc2)cc1 + hydrogen atom ([H]); 114.2
C-H: Cc1[c]cc(CC(=N)c2ccc(C#N)cc2)cc1 + hydrogen atom ([H]); 112.7
C-H: Cc1c[c]c(CC(=N)c2ccc(C#N)cc2)cc1 + hydrogen atom ([H]); 112.7
C-H: Cc1ccc(CC(=N)c2[c]cc(C#N)cc2)cc1 + hydrogen atom ([H]); 111.9
C-C: Cc1ccc(C[C]=N)cc1 + N#Cc1cc[c]cc1; 104.7
C-C: methyl radical ([CH3]) + N#Cc1ccc(C(=N)Cc2cc[c]cc2)cc1; 103.7
C-C: Cc1cc[c]cc1 + [CH2]C(=N)c1ccc(C#N)cc1; 95.7
N-H: Cc1ccc(CC(=[N])c2ccc(C#N)cc2)cc1 + hydrogen atom ([H]); 92.6
C-H: [CH2]c1ccc(CC(=N)c2ccc(C#N)cc2)cc1 + hydrogen atom ([H]); 90.4
C-H: Cc1ccc([CH]C(=N)c2ccc(C#N)cc2)cc1 + hydrogen atom ([H]); 85.1
C-C: [CH2]c1ccc(C)cc1 + N#Cc1ccc([C]=N)cc1; 77.7

## Cc1cc(OC(F)(F)F)c(S)o1

C-F: Cc1cc(O[C](F)F)c(S)o1 + fluorine atom ([F]); 128.0
C-H: Cc1[c]c(OC(F)(F)F)c(S)o1 + hydrogen atom ([H]); 121.3
C-O: Cc1c[c]c(S)o1 + [O]C(F)(F)F; 113.9
C-C: methyl radical ([CH3]) + FC(F)(F)Oc1c[c]oc1S; 113.5
C-S: Cc1cc(OC(F)(F)F)[c]o1 + sulfanyl radical ([SH]); 96.8
C-H: [CH2]c1cc(OC(F)(F)F)c(S)o1 + hydrogen atom ([H]); 87.4
S-H: Cc1cc(OC(F)(F)F)c([S])o1 + hydrogen atom ([H]); 70.9
C-O: Cc1cc([O])c(S)o1 + F[C](F)F; 68.7

## COC(=O)C1CCOCC1

C-H: COC(=O)C1[CH]COCC1 + hydrogen atom ([H]); 101.1
C-O: methoxy radical (C[O]) + O=[C]C1CCOCC1; 100.3
C-H: [CH2]OC(=O)C1CCOCC1 + hydrogen atom ([H]); 99.4
C-H: COC(=O)C1C[CH]OCC1 + hydrogen atom ([H]); 96.2
C-C: CO[C]=O + [CH]1CCOCC1; 92.6
C-H: COC(=O)[C]1CCOCC1 + hydrogen atom ([H]); 90.8
C-O: methyl radical ([CH3]) + [O]C(=O)C1CCOCC1; 87.5

## NC(=O)COC(=O)C(O)O

N-H: [NH]C(=O)COC(=O)C(O)O + hydrogen atom ([H]); 115.6
O-H: NC(=O)COC(=O)C([O])O + hydrogen atom ([H]); 107.8
C-N: amino radical ([NH2]) + O=[C]COC(=O)C(O)O; 102.0
C-O: NC(=O)C[O] + O=[C]C(O)O; 100.6
C-H: NC(=O)[CH]OC(=O)C(O)O + hydrogen atom ([H]); 95.3
C-C: NC(=O)CO[C]=O + O[CH]O; 92.4
C-C: N[C]=O + [CH2]OC(=O)C(O)O; 87.6
C-O: NC(=O)COC(=O)[CH]O + hydroxyl radical ([OH]); 86.1
C-H: NC(=O)COC(=O)[C](O)O + hydrogen atom ([H]); 84.8